# Conformers (calculated, isolated molecules, atoms numbered as in the SMILES, hydrogens last, ±0.004 eV)

## C[C@@H]1CC[C@@H](S(N)(=O)=O)CS1

conformer  shape                                                                            energy above the lowest (eV)
1          C4-C5-S6-N7 -175°; C5-S6-N7-H21 -120°; C1 on C2 equatorial; S6 on C5 equatorial  0.000
2          C4-C5-S6-N7 62°; C5-S6-N7-H21 -116°; C1 on C2 equatorial; S6 on C5 equatorial    0.004
3          C4-C5-S6-N7 53°; C5-S6-N7-H21 -151°; C1 on C2 axial; S6 on C5 axial              0.186
4          C4-C5-S6-N7 -179°; C5-S6-N7-H21 -119°                                            0.215
5          C4-C5-S6-N7 -64°; C5-S6-N7-H21 -112°                                             0.219

## C[C@@H]1CC[C@H](S(N)(=O)=O)OC1

conformer  shape                                                                      energy above the lowest (eV)
1          C4-C5-S6-N7 179°; C5-S6-N7-H21 60°; C1 on C2 equatorial; S6 on C5 axial    0.000
2          C4-C5-S6-N7 -172°; C5-S6-N7-H21 60°; C1 on C2 axial; S6 on C5 equatorial   0.058
3          C4-C5-S6-N7 180°; C5-S6-N7-H21 -131°; C1 on C2 axial; S6 on C5 equatorial  0.080
4          C4-C5-S6-N7 67°; C5-S6-N7-H21 -121°; C1 on C2 equatorial; S6 on C5 axial   0.093
5          C4-C5-S6-N7 -65°; C5-S6-N7-H21 -102°; C1 on C2 axial; S6 on C5 equatorial  0.094

## C[C@@H]1CC[C@@H](S)[C@@H]1CO

conformer  shape                                                    energy above the lowest (eV)
1          C4-C5-S6-H19 61°; C5-C7-C8-O9 -59°; C7-C8-O9-H23 172°    0.000
2          C4-C5-S6-H19 -67°; C5-C7-C8-O9 -59°; C7-C8-O9-H23 175°   0.009
3          C4-C5-S6-H19 61°; C5-C7-C8-O9 -178°; C7-C8-O9-H23 -173°  0.019
4          C4-C5-S6-H19 178°; C5-C7-C8-O9 61°; C7-C8-O9-H23 176°    0.043
5          C4-C5-S6-H19 -67°; C5-C7-C8-O9 51°; C7-C8-O9-H23 41°     0.044